**Computed bonds broken and formed (gas phase, 298.15 K, bond dissociation enthalpies in kcal/mol, from a machine-learned potential, ±0.6 kcal/mol)**

C=Cc1cnc(N(C)C)nc1 + BrBr → CN(C)c1ncc(Br)cn1 + C=CBr
Broken: C-C in C=Cc1cnc(N(C)C)nc1 118.9, Br-Br in BrBr 46.0
Formed: C-Br in CN(C)c1ncc(Br)cn1 83.6, C-Br in C=CBr 79.8
ΔH = 164.9 - 163.4 = 1.5 kcal/mol